# Conformers of COc1ccc(CC(=O)O/N=C\N(C)C)cc1 (computed, isolated molecules, atoms numbered as in the SMILES, hydrogens last, machine-learned potential, ±0.1 kcal/mol)

conformer	shape	ΔE (kcal/mol)
1	C1-O2-C3-C4 -178°; C5-C6-C7-C8 -118°; C6-C7-C8-O9 -105°; C7-C8-O10-N11 178°; C8-O10-N11-C12 136°	0.00
2	C1-O2-C3-C4 -1°; C5-C6-C7-C8 -107°; C6-C7-C8-O9 -145°; C7-C8-O10-N11 172°; C8-O10-N11-C12 158°	0.05
3	C1-O2-C3-C4 -1°; C5-C6-C7-C8 -80°; C6-C7-C8-O9 162°; C7-C8-O10-N11 -177°; C8-O10-N11-C12 -173°	0.15
4	C1-O2-C3-C4 0°; C5-C6-C7-C8 -115°; C6-C7-C8-O9 -97°; C7-C8-O10-N11 5°; C8-O10-N11-C12 -169°	0.29
5	C1-O2-C3-C4 179°; C5-C6-C7-C8 58°; C6-C7-C8-O9 -101°; C7-C8-O10-N11 9°; C8-O10-N11-C12 -152°	0.33